Vibrations, computed (gas phase, harmonic)

N#CCCC(=C=O)C(F)(F)F, C6H4F3NO:

Harmonic vibrations (cm^-1): 28, 44, 61, 139, 142, 159, 248, 298, 368, 399, 456, 495, 536, 562, 573, 637, 669, 757, 822, 932, 976, 1036, 1100, 1154, 1196, 1220, 1256, 1333, 1363, 1375, 1452, 1483, 1489, 2217, 2299, 3068, 3075, 3117, 3131
Zero-point energy: 249 kJ/mol
Entropy at 298.15 K (vibrations below 60 cm^-1 counted as 60): 431.2 J/(mol K)
Rotational constants (GHz): 1.543, 0.840, 0.672

CC(=C=O)CCC#N, C6H7NO:

Harmonic vibrations (cm^-1): 32, 64, 150, 169, 206, 219, 315, 371, 395, 520, 574, 671, 723, 822, 924, 985, 1030, 1038, 1060, 1192, 1249, 1258, 1347, 1372, 1421, 1434, 1478, 1488, 1495, 1520, 2187, 2299, 3027, 3037, 3067, 3086, 3100, 3116, 3131
Zero-point energy: 308 kJ/mol
Entropy at 298.15 K (vibrations below 60 cm^-1 counted as 60): 387.4 J/(mol K)
Rotational constants (GHz): 2.672, 1.467, 1.170

N#CCCC(=O)/C=C\c1ccc(Cl)cc1, C12H10ClNO:

Harmonic vibrations (cm^-1): 36, 40, 68, 70, 94, 130, 179, 194, 243, 276, 305, 330, 361, 363, 420, 454, 485, 505, 583, 595, 627, 640, 692, 745, 756, 775, 825, 842, 854, 874, 961, 971, 992, 998, 1008, 1032, 1057, 1119, 1126, 1136, 1199, 1205, 1214, 1244, 1270, 1311, 1333, 1366, 1392, 1419, 1438, 1463, 1469, 1528, 1607, 1641, 1668, 1743, 2299, 3048, 3080, 3122, 3134, 3150, 3179, 3182, 3192, 3214, 3218
Zero-point energy: 497 kJ/mol
Entropy at 298.15 K (vibrations below 60 cm^-1 counted as 60): 497.8 J/(mol K)
Rotational constants (GHz): 0.854, 0.347, 0.269

C=CC[C@H](C)OC(=O)CCC#N, C9H13NO2:

Harmonic vibrations (cm^-1): 30, 40, 71, 81, 85, 99, 120, 184, 222, 238, 272, 307, 366, 392, 436, 452, 478, 531, 584, 648, 720, 788, 855, 898, 922, 941, 952, 968, 988, 1019, 1045, 1047, 1082, 1112, 1164, 1198, 1198, 1223, 1269, 1306, 1318, 1324, 1332, 1382, 1403, 1421, 1427, 1457, 1470, 1480, 1482, 1497, 1507, 1695, 1790, 2300, 3031, 3048, 3070, 3079, 3085, 3100, 3112, 3131, 3135, 3136, 3142, 3161, 3236
Zero-point energy: 545 kJ/mol
Entropy at 298.15 K (vibrations below 60 cm^-1 counted as 60): 489.6 J/(mol K)
Rotational constants (GHz): 1.597, 0.446, 0.392